Reaction enthalpies from bond strengths (calculated, gas phase, 298.15 K, bond dissociation enthalpies in kJ/mol, ±2 kJ/mol)

CCC1CCCC(Br)O1 + hydrogen chloride, Cl → CCC1CCCC(Cl)O1 + hydrogen bromide, Br; broken C-Br in CCC1CCCC(Br)O1 298.6, Cl-H in hydrogen chloride, Cl 431.1; formed C-Cl in CCC1CCCC(Cl)O1 355.1, Br-H in hydrogen bromide, Br 364.7; ΔH 729.7 - 719.8 = 9.9 kJ/mol

CCC1CCCC(C#N)O1 + chloromethane, CCl → methane, C + N#CC1CCCC(CCCl)O1; broken H-C in CCC1CCCC(C#N)O1 425.8, C-Cl in chloromethane, CCl 349.7; formed H-C in methane, C 438.0, C-Cl in N#CC1CCCC(CCCl)O1 356.6; ΔH 775.5 - 794.6 = -19.1 kJ/mol